Bond dissociation enthalpies (calculated, gas phase, 298.15 K, ±0.4 kcal/mol):

**COC(=N)CS**

| bond | radicals formed | bond dissociation enthalpy (kcal/mol) |
| --- | --- | --- |
| C-O | [CH3] (methyl radical) + N=C([O])CS | 79.1 |
| C-O | C[O] (methoxy radical) + N=[C]CS | 99.8 |
| C-C | CO[C]=N + [CH2]S | 88.1 |
| C-S | [CH2]C(=N)OC + [SH] (sulfanyl radical) | 68.6 |
| C-H | [CH2]OC(=N)CS + [H] (hydrogen atom) | 99.3 |
| N-H | COC(=[N])CS + [H] (hydrogen atom) | 99.6 |
| C-H | COC(=N)[CH]S + [H] (hydrogen atom) | 88.8 |
| S-H | COC(=N)C[S] + [H] (hydrogen atom) | 87.2 |

**COC(=O)C(=N)CC=O**

| bond | radicals formed | bond dissociation enthalpy (kcal/mol) |
| --- | --- | --- |
| C-O | [CH3] (methyl radical) + N=C(CC=O)C([O])=O | 89.8 |
| C-O | C[O] (methoxy radical) + N=C([C]=O)CC=O | 101.8 |
| C-C | CO[C]=O + N=[C]CC=O | 90.1 |
| C-C | COC(=O)[C]=N + [CH2]C=O | 84.2 |
| C-C | [CH2]C(=N)C(=O)OC + [CH]=O (formyl radical) | 72.6 |
| C-H | [CH2]OC(=O)C(=N)CC=O + [H] (hydrogen atom) | 99.9 |
| N-H | COC(=O)C(=[N])CC=O + [H] (hydrogen atom) | 93.5 |
| C-H | COC(=O)C(=N)[CH]C=O + [H] (hydrogen atom) | 86.8 |
| C-H | COC(=O)C(=N)C[C]=O + [H] (hydrogen atom) | 89.7 |

**COC(=O)C(C)=N**

| bond | radicals formed | bond dissociation enthalpy (kcal/mol) |
| --- | --- | --- |
| C-O | [CH3] (methyl radical) + CC(=N)C([O])=O | 88.3 |
| C-O | C[O] (methoxy radical) + CC(=N)[C]=O | 100.8 |
| C-C | CO[C]=O + C[C]=N | 89.5 |
| C-C | COC(=O)[C]=N + [CH3] (methyl radical) | 92.6 |
| C-H | [CH2]OC(=O)C(C)=N + [H] (hydrogen atom) | 99.6 |
| C-H | [CH2]C(=N)C(=O)OC + [H] (hydrogen atom) | 92.0 |
| N-H | COC(=O)C(C)=[N] + [H] (hydrogen atom) | 93.0 |

**COC(=O)CC=N**

| bond | radicals formed | bond dissociation enthalpy (kcal/mol) |
| --- | --- | --- |
| C-O | [CH3] (methyl radical) + N=CCC([O])=O | 88.8 |
| C-O | C[O] (methoxy radical) + N=CC[C]=O | 100.5 |
| C-C | CO[C]=O + [CH2]C=N | 82.5 |
| C-C | [CH2]C(=O)OC + [CH]=N | 84.6 |
| C-H | [CH2]OC(=O)CC=N + [H] (hydrogen atom) | 99.7 |
| C-H | COC(=O)[CH]C=N + [H] (hydrogen atom) | 86.9 |
| C-H | COC(=O)C[C]=N + [H] (hydrogen atom) | 97.6 |
| N-H | COC(=O)CC=[N] + [H] (hydrogen atom) | 90.5 |